**Bond lengths and angles, calculated (gas phase, atoms numbered as in the SMILES, hydrogens last)**

C=C/C=C(\OC)C(=O)CC:

bond: length (Å)
C1=C2: 1.340
C2-C3: 1.447
C3=C4: 1.349
C4-O5: 1.361
O5-C6: 1.427
C4-C7: 1.493
C7=O8: 1.215
C7-C9: 1.516
C9-C10: 1.518

angle: value (degrees)
C1-C2-C3: 122.7
C2-C3-C4: 124.0
C3-C4-O5: 119.6
C3-C4-C7: 122.5
O5-C4-C7: 117.6
C4-O5-C6: 115.1
C4-C7-O8: 120.1
C4-C7-C9: 118.7
O8-C7-C9: 121.2
C7-C9-C10: 112.2

C=C/C=C(/OC)C(=O)CCl:

bond: length (Å)
C1=C2: 1.340
C2-C3: 1.450
C3=C4: 1.350
C4-O5: 1.360
O5-C6: 1.415
C4-C7: 1.491
C7=O8: 1.211
C7-C9: 1.517
C9-Cl10: 1.783

angle: value (degrees)
C1-C2-C3: 121.5
C2-C3-C4: 126.4
C3-C4-O5: 125.1
C3-C4-C7: 124.9
O5-C4-C7: 110.0
C4-O5-C6: 117.2
C4-C7-O8: 123.3
C4-C7-C9: 116.7
O8-C7-C9: 120.1
C7-C9-Cl10: 109.3

C=C/C=C(\OC)C(=O)CCl:

bond: length (Å)
C1=C2: 1.340
C2-C3: 1.446
C3=C4: 1.349
C4-O5: 1.359
O5-C6: 1.429
C4-C7: 1.484
C7=O8: 1.214
C7-C9: 1.520
C9-Cl10: 1.783

angle: value (degrees)
C1-C2-C3: 122.3
C2-C3-C4: 123.9
C3-C4-O5: 120.1
C3-C4-C7: 122.6
O5-C4-C7: 117.1
C4-O5-C6: 114.8
C4-C7-O8: 121.4
C4-C7-C9: 119.6
O8-C7-C9: 119.0
C7-C9-Cl10: 110.9